Distorted molecules, computed positions (nm) and forces (kJ/mol/nm, ±9). Atoms in the order of the SMILES, hydrogens last

**C=C[C@H](OC/C=C\CCO)c1cccs1**

Energy above the relaxed shape: 44.1 kJ/mol

31
positions, forces
C -0.1840 0.1813 -0.2435 -1920 1669 -917
C -0.2294 0.1226 -0.1347 911 -975 1108
C -0.1374 0.0369 -0.0487 -270 -36 -630
O -0.2028 -0.0890 -0.0345 -182 -1 -165
C -0.1169 -0.1925 0.0132 -767 47 600
C -0.0213 -0.2359 -0.0927 1457 434 1647
C 0.1127 -0.2228 -0.0850 -934 -201 -714
C 0.1914 -0.1578 0.0212 2782 -596 -1218
C 0.2993 -0.0594 -0.0416 -2211 -1497 -56
O 0.2266 0.0453 -0.1057 49 -476 491
C -0.1111 0.0987 0.0846 -256 -270 299
C 0.0044 0.1570 0.1286 -38 193 18
C -0.0077 0.2083 0.2619 -69 -238 -1083
C -0.1316 0.1844 0.3100 -540 638 2684
S -0.2355 0.0994 0.2089 451 -153 -1173
H -0.2497 0.2529 -0.2995 627 -867 449
H -0.0862 0.1707 -0.2807 1032 -234 -155
H -0.3293 0.1301 -0.0955 -287 281 -141
H -0.0412 0.0250 -0.1009 -137 29 116
H -0.1860 -0.2738 0.0442 439 337 -386
H -0.0707 -0.1571 0.1065 274 -172 -284
H -0.0608 -0.2863 -0.1749 -703 -591 -1223
H 0.1701 -0.2606 -0.1691 33 -60 21
H 0.2488 -0.2356 0.0774 -328 523 -310
H 0.1319 -0.1066 0.0886 -1051 1086 1307
H 0.3607 -0.0257 0.0371 755 705 857
H 0.3600 -0.1146 -0.1132 25 -45 -109
H 0.2907 0.0951 -0.1540 336 570 -470
H 0.0926 0.1647 0.0656 -160 -51 124
H 0.0677 0.2628 0.3135 362 160 301
H -0.1671 0.2106 0.4123 321 -206 -988

**Cc1ccc(C(=O)CC2CCC2)cc1**

Energy above the relaxed shape: 609.9 kJ/mol

30
positions, forces
C 0.4366 0.1061 0.2973 1338 -5995 -163
C 0.3372 0.0765 0.1893 2143 1755 1430
C 0.3245 0.1530 0.0816 -1253 2717 -5487
C 0.2063 0.1353 -0.0215 3570 856 4714
C 0.1083 0.0456 0.0216 356 291 -189
C 0.0025 0.0294 -0.0885 -360 -4333 5862
O 0.0058 0.0968 -0.1810 -557 2791 -4711
C -0.1038 -0.0873 -0.0545 4673 -348 239
C -0.2054 -0.0921 -0.1500 -4557 -1058 -6447
C -0.3463 -0.1868 -0.1432 4919 1249 6663
C -0.4130 -0.0769 -0.1938 -6591 1745 -4536
C -0.3197 0.0326 -0.1702 3828 -1438 -3085
C 0.1158 -0.0313 0.1515 7636 8384 -4473
C 0.2417 -0.0087 0.2141 -6654 -6609 3908
H 0.4056 0.0822 0.3994 -266 740 -344
H 0.4704 0.1939 0.2708 1723 4789 -7
H 0.5326 0.0378 0.2842 -1724 982 104
H 0.4013 0.2366 0.0577 -1346 -1463 409
H 0.2097 0.2158 -0.0962 -606 -1115 -77
H -0.1348 -0.0573 0.0412 -735 65 1478
H -0.0405 -0.1867 -0.0438 -1209 1767 -201
H -0.1733 -0.1236 -0.2634 -31 1161 2599
H -0.3342 -0.2812 -0.1778 -252 -2513 -1254
H -0.3508 -0.1825 -0.0292 -568 -857 -1008
H -0.4297 -0.0969 -0.3033 750 595 354
H -0.5245 -0.0636 -0.1750 1108 -2 694
H -0.2944 0.0988 -0.2596 -416 -704 1369
H -0.3213 0.0847 -0.0832 -557 1510 2472
H 0.0515 -0.0978 0.1404 -5131 -6134 1106
H 0.2407 -0.0733 0.3111 766 1175 -1418

**O=P(O)(O)O[P@](=O)(O)OCc1ccccc1**

Energy above the relaxed shape: 215.2 kJ/mol

26
positions, forces
O -0.1090 -0.2333 -0.1652 -309 114 236
P 0.0247 -0.2073 -0.1152 -166 744 913
O 0.1014 -0.0839 -0.1732 -692 1445 580
O 0.1207 -0.3226 -0.1475 2809 -846 302
O 0.0332 -0.1897 0.0483 274 -359 -1400
P -0.0838 -0.2035 0.1572 -6972 1770 -12897
O -0.0336 -0.2209 0.2795 3322 -1701 9603
O -0.1938 -0.3098 0.0831 2507 1033 5270
O -0.1682 -0.0644 0.1229 218 -1891 395
C -0.1192 0.0590 0.1723 6193 -4522 416
C -0.0328 0.1267 0.0763 605 1003 -3054
C 0.1005 0.1645 0.0965 -1649 -378 -74
C 0.1740 0.2293 0.0016 1153 733 -1831
C 0.1180 0.2552 -0.1253 -771 623 -80
C -0.0193 0.2231 -0.1532 1957 -213 905
C -0.0865 0.1518 -0.0538 -2012 289 571
H 0.0559 0.0047 -0.1571 674 -1369 -254
H 0.2190 -0.3133 -0.1254 -2217 -4 -390
H -0.1997 -0.2894 -0.0063 -83 755 -2946
H -0.1911 0.1098 0.2080 -5283 3658 1905
H -0.0562 0.0332 0.2616 -361 419 -428
H 0.1438 0.1436 0.1879 806 -363 1776
H 0.2802 0.2596 0.0210 -1184 -375 -150
H 0.1738 0.3132 -0.2000 -161 -430 396
H -0.0622 0.2544 -0.2480 -95 -316 266
H -0.1962 0.1264 -0.0672 1438 181 -27